Calculated vibrations of C#C[C@@H]1CCC(=O)[C@@H](C#C)C1, C10H10O (gas phase, harmonic)

Vibrational wavenumbers, cm⁻¹: 62, 82, 126, 146, 170, 231, 298, 345, 371, 392, 435, 479, 554, 591, 634, 654, 655, 655, 656, 710, 755, 823, 861, 911, 960, 978, 1046, 1057, 1098, 1113, 1140, 1160, 1222, 1244, 1295, 1318, 1330, 1346, 1372, 1383, 1394, 1477, 1490, 1504, 1785, 2168, 2183, 3023, 3040, 3046, 3050, 3060, 3104, 3112, 3127, 3460, 3465
Zero-point energy: 4.596 eV
Entropy at 298.15 K (vibrations below 60 cm^-1 counted as 60): 419.3 J/(mol K)
Rotational constants (GHz): 1.718, 0.888, 0.703